Vibrations (computed, gas phase, harmonic)

C(=C\[C@@H]1CCNC1)/NC[C@@H]1CCCCN1, C12H23N3:

Frequencies (harmonic, cm-1): 24, 32, 36, 49, 82, 104, 139, 196, 212, 240, 284, 290, 348, 367, 384, 428, 440, 480, 495, 551, 625, 652, 684, 734, 763, 795, 820, 827, 839, 843, 866, 897, 903, 924, 937, 948, 962, 969, 999, 1011, 1035, 1039, 1064, 1078, 1084, 1108, 1112, 1139, 1154, 1171, 1177, 1202, 1219, 1234, 1239, 1270, 1285, 1288, 1297, 1310, 1316, 1319, 1329, 1332, 1344, 1361, 1363, 1377, 1385, 1390, 1392, 1405, 1416, 1467, 1480, 1488, 1491, 1497, 1499, 1500, 1503, 1511, 1513, 1520, 1720, 3016, 3016, 3017, 3027, 3029, 3030, 3042, 3046, 3048, 3058, 3066, 3074, 3082, 3089, 3095, 3096, 3111, 3116, 3123, 3138, 3506, 3525, 3530
Zero-point energy: 918 kJ/mol
Entropy at 298.15 K (vibrations below 60 cm^-1 counted as 60): 517.8 J/(mol K)
Rotational constants (GHz): 1.744, 0.189, 0.186

C(=C\[C@@H]1CCNC1)/NC[C@H]1CCCCN1, C12H23N3:

Frequencies (harmonic, cm-1): 26, 37, 40, 63, 89, 110, 144, 208, 240, 247, 297, 312, 340, 360, 400, 419, 434, 458, 465, 533, 559, 614, 672, 692, 772, 807, 818, 829, 861, 866, 877, 886, 910, 933, 948, 952, 970, 981, 997, 1003, 1006, 1059, 1074, 1087, 1105, 1110, 1142, 1146, 1160, 1171, 1180, 1205, 1218, 1230, 1246, 1254, 1282, 1288, 1291, 1300, 1309, 1319, 1333, 1340, 1346, 1366, 1373, 1383, 1386, 1388, 1398, 1402, 1416, 1438, 1479, 1486, 1490, 1493, 1500, 1504, 1508, 1511, 1518, 1532, 1722, 2941, 2969, 2996, 3016, 3018, 3018, 3022, 3032, 3052, 3064, 3065, 3072, 3078, 3084, 3085, 3087, 3096, 3115, 3156, 3161, 3481, 3536, 3642
Zero-point energy: 918 kJ/mol
Entropy at 298.15 K (vibrations below 60 cm^-1 counted as 60): 514.9 J/(mol K)
Rotational constants (GHz): 1.228, 0.249, 0.221

CCO[C@@H]1CCC[C@@H](NCC[Si@@](C)(CC=O)c2coc(C)n2)C1, C17H30N2O3Si:

Frequencies (harmonic, cm-1): 8, 15, 28, 47, 48, 59, 73, 78, 81, 98, 101, 112, 116, 150, 153, 162, 168, 182, 190, 209, 216, 226, 255, 255, 287, 304, 327, 341, 359, 380, 389, 403, 449, 459, 466, 496, 522, 606, 619, 640, 673, 685, 695, 705, 726, 748, 774, 784, 798, 810, 810, 828, 839, 853, 871, 892, 916, 929, 944, 951, 974, 980, 989, 1003, 1017, 1030, 1041, 1050, 1061, 1071, 1076, 1102, 1119, 1125, 1142, 1157, 1164, 1178, 1182, 1187, 1190, 1192, 1212, 1217, 1234, 1236, 1276, 1290, 1290, 1310, 1314, 1330, 1338, 1346, 1363, 1375, 1378, 1387, 1393, 1397, 1408, 1417, 1420, 1433, 1445, 1446, 1450, 1463, 1468, 1479, 1488, 1489, 1492, 1494, 1498, 1506, 1510, 1525, 1535, 1537, 1572, 1625, 1759, 2948, 2973, 2976, 2985, 3013, 3014, 3023, 3027, 3032, 3033, 3034, 3036, 3040, 3042, 3047, 3058, 3064, 3069, 3086, 3094, 3100, 3105, 3111, 3116, 3126, 3127, 3132, 3169, 3288, 3493
Zero-point energy: 1201 kJ/mol
Entropy at 298.15 K (vibrations below 60 cm^-1 counted as 60): 733.9 J/(mol K)
Rotational constants (GHz): 0.307, 0.150, 0.142

CCO[C@@H]1CCC[C@@H](NCC[Si@](C)(CC=O)c2coc(C)n2)C1, C17H30N2O3Si:

Frequencies (harmonic, cm-1): 11, 23, 35, 44, 45, 49, 59, 70, 78, 94, 108, 110, 120, 146, 158, 167, 174, 178, 209, 215, 223, 237, 261, 264, 274, 285, 321, 336, 361, 385, 406, 431, 444, 482, 495, 504, 514, 518, 611, 638, 663, 688, 691, 705, 714, 746, 777, 783, 790, 798, 811, 822, 852, 857, 875, 894, 910, 928, 941, 953, 968, 973, 986, 1000, 1017, 1024, 1041, 1055, 1059, 1071, 1079, 1100, 1110, 1126, 1133, 1147, 1151, 1157, 1179, 1182, 1185, 1203, 1214, 1217, 1227, 1245, 1272, 1288, 1292, 1309, 1322, 1335, 1338, 1350, 1358, 1373, 1379, 1388, 1394, 1404, 1413, 1416, 1419, 1420, 1421, 1444, 1446, 1464, 1468, 1484, 1486, 1488, 1490, 1494, 1495, 1502, 1506, 1518, 1520, 1540, 1569, 1626, 1756, 2913, 2948, 2952, 3014, 3020, 3020, 3022, 3025, 3026, 3030, 3037, 3040, 3043, 3057, 3064, 3065, 3076, 3078, 3083, 3087, 3090, 3108, 3112, 3116, 3119, 3125, 3128, 3168, 3281, 3493
Zero-point energy: 1200 kJ/mol
Entropy at 298.15 K (vibrations below 60 cm^-1 counted as 60): 733.1 J/(mol K)
Rotational constants (GHz): 0.246, 0.226, 0.175

CCO[C@@H]1CCC[C@H](NCC[Si@@](C)(CC=O)c2coc(C)n2)C1, C17H30N2O3Si:

Frequencies (harmonic, cm-1): 8, 20, 26, 28, 33, 50, 57, 67, 74, 81, 98, 109, 111, 130, 137, 155, 164, 182, 198, 206, 215, 224, 254, 268, 274, 298, 307, 319, 346, 374, 385, 392, 410, 470, 474, 507, 517, 545, 601, 621, 643, 684, 694, 705, 728, 731, 786, 795, 801, 813, 818, 825, 850, 859, 888, 900, 922, 940, 956, 961, 963, 973, 981, 1008, 1028, 1041, 1050, 1061, 1072, 1087, 1088, 1116, 1130, 1136, 1151, 1153, 1162, 1170, 1174, 1183, 1186, 1191, 1220, 1226, 1228, 1244, 1280, 1284, 1294, 1301, 1310, 1320, 1333, 1341, 1348, 1376, 1379, 1392, 1398, 1406, 1408, 1418, 1420, 1421, 1441, 1443, 1448, 1465, 1467, 1483, 1488, 1489, 1492, 1493, 1495, 1503, 1509, 1509, 1528, 1533, 1566, 1628, 1754, 2907, 2922, 2945, 2950, 2984, 3007, 3018, 3026, 3028, 3028, 3032, 3033, 3049, 3051, 3052, 3058, 3077, 3078, 3084, 3088, 3098, 3111, 3117, 3124, 3127, 3128, 3135, 3165, 3287, 3491
Zero-point energy: 1199 kJ/mol
Entropy at 298.15 K (vibrations below 60 cm^-1 counted as 60): 747.1 J/(mol K)
Rotational constants (GHz): 0.364, 0.106, 0.095

COc1ccc(C(=O)C(=O)[C@@H]2CO2)cc1, C11H10O4:

Frequencies (harmonic, cm-1): 27, 38, 75, 89, 118, 133, 158, 226, 237, 267, 285, 298, 349, 395, 419, 449, 493, 520, 539, 631, 658, 713, 750, 792, 813, 827, 860, 870, 886, 917, 965, 999, 1022, 1033, 1077, 1101, 1131, 1169, 1175, 1182, 1194, 1214, 1227, 1257, 1297, 1335, 1341, 1361, 1400, 1456, 1480, 1508, 1516, 1518, 1554, 1622, 1654, 1713, 1760, 3030, 3102, 3126, 3165, 3166, 3201, 3204, 3215, 3228, 3238
Zero-point energy: 501 kJ/mol
Entropy at 298.15 K (vibrations below 60 cm^-1 counted as 60): 489.2 J/(mol K)
Rotational constants (GHz): 1.481, 0.293, 0.277